Calculated electron affinities of radicals (isolated molecules, 298.15 K, from a machine-learned potential, ±2 kJ/mol):

radical,anion,electron affinity (kJ/mol)
[CH2]C(=O)c1cccc(C(=O)OCSC)c1,[CH2-]C(=O)c1cccc(C(=O)OCSC)c1,225
[CH2]C(=O)c1cnccc1C=C,C=Cc1ccncc1C([CH2-])=O,228
[O]C(=O)COC(=O)c1cccc(O)c1,O=C([O-])COC(=O)c1cccc(O)c1,375
O=C(O)[CH]OC(=O)c1cccc(O)c1,O=C(O)[CH-]OC(=O)c1cccc(O)c1,199
[O]c1cccc(C(=O)OCC(=O)O)c1,O=C(O)COC(=O)c1cccc([O-])c1,277
[O]CCC1SCCS1,[O-]CCC1SCCS1,204
CSc1ccc2c(c1)[N]C=C2F,CSc1ccc2c(F)c[n-]c2c1,247
[C]#CC(Cc1ccc(OC)cc1)N=O,[C-]#CC(Cc1ccc(OC)cc1)N=O,341
O=C([CH]CCO)CC(O)Cl,O=C([CH-]CCO)CC(O)Cl,287
NCOC(=O)[CH]N[N+](=O)[O-],NCOC(=O)[CH-]N[N+](=O)[O-],217